Relaxed molecules, computed positions (Å). Atoms in no particular order

C1: at (1.136, -1.513, 1.620)
O2: at (1.503, 0.337, 0.022)
H3: at (1.945, -1.667, -0.338)
N4: at (0.570, 0.673, 2.512)
H5: at (-0.189, -1.715, -0.626)
N6: at (0.612, 1.800, 2.494)
C7: at (-2.125, 0.733, -1.951)
H8: at (-2.312, -1.397, -1.800)
H9: at (-1.647, 2.830, -1.935)
O10: at (1.074, -2.723, 1.748)
H11: at (-0.075, -1.031, 3.397)
C12: at (1.940, -0.929, 0.463)
H13: at (-3.066, 0.863, -2.465)
C14: at (-0.489, -0.718, -0.914)
C15: at (0.495, -0.637, 2.573)
C16: at (0.298, 0.392, -0.628)
H17: at (0.514, 2.513, -0.755)
C18: at (-0.120, 1.670, -0.994)
C19: at (-1.701, -0.534, -1.579)
C20: at (-1.328, 1.836, -1.653)
H21: at (2.965, -0.783, 0.804)

Bonds of each atom but hydrogen, with their lengths:
C1: O10 1.218, C12 1.525, C15 1.444
O2: C12 1.410, C16 1.370
N4: N6 1.128, C15 1.314
N6: N4 1.128
C7: H13 1.080, C19 1.387, C20 1.393
O10: C1 1.218
C12: C1 1.525, O2 1.410, H3 1.089, H21 1.090
C14: H5 1.080, C16 1.390, C19 1.395
C15: C1 1.444, N4 1.314, H11 1.077
C16: O2 1.370, C14 1.390, C18 1.394
C18: C16 1.394, H17 1.082, C20 1.386
C19: C7 1.387, H8 1.080, C14 1.395
C20: C7 1.393, H9 1.081, C18 1.386

Double bonds: C1=O10, N4=N6, N4=C15
Aromatic bonds: C7:C19, C7:C20, C14:C16, C14:C19, C16:C18, C18:C20

SMILES: [N-]=[N+]=CC(=O)COc1ccccc1

Atoms in the order of the SMILES: N6, N4, C15, C1, O10, C12, O2, C16, C18, C20, C7, C19, C14

H1: at (2.003, 1.718, -0.167)
C2: at (-2.400, 0.017, 0.957)
H3: at (-0.469, 0.555, 1.813)
C4: at (-1.644, -0.259, -1.189)
H5: at (0.980, 0.221, -1.941)
Br6: at (-0.438, -1.900, 1.458)
O7: at (-2.790, -0.117, -0.334)
C8: at (0.903, -0.054, -0.886)
H9: at (-1.853, 0.269, -2.115)
C10: at (2.855, 0.005, 0.676)
H11: at (3.603, 0.551, 1.234)
H12: at (2.847, -1.072, 0.770)
O13: at (-3.164, 0.175, 1.859)
H14: at (-1.487, -1.318, -1.395)
C15: at (-0.485, 0.334, -0.398)
H16: at (-0.582, 1.425, -0.436)
H17: at (1.026, -1.135, -0.820)
C18: at (1.976, 0.635, -0.100)
C19: at (-0.881, -0.051, 1.016)

Bonds of each atom but hydrogen, with their lengths:
C2: O7 1.355, O13 1.193, C19 1.522
C4: O7 1.437, H9 1.086, H14 1.090, C15 1.523
Br6: C19 1.952
O7: C2 1.355, C4 1.437
C8: H5 1.093, C15 1.522, H17 1.090, C18 1.498
C10: H11 1.081, H12 1.081, C18 1.331
O13: C2 1.193
C15: C4 1.523, C8 1.522, H16 1.096, C19 1.518
C18: H1 1.085, C8 1.498, C10 1.331
C19: C2 1.522, H3 1.083, Br6 1.952, C15 1.518

Double bonds: C2=O13, C10=C18

SMILES: C=CC[C@H]1COC(=O)[C@H]1Br

Atoms in the order of the SMILES: C10, C18, C8, C15, C4, O7, C2, O13, C19, Br6